Computed electron affinities of radicals (isolated molecules, 298.15 K, from a machine-learned potential, ±0.02 eV):

radical           anion              electron affinity (eV)
N#C[C]1CCN(F)CC1  N#C[C-]1CCN(F)CC1  1.658
C=CCC([O])CC1CC1  C=CCC([O-])CC1CC1  2.107
C=C(C)C=CCO[O]    C=C(C)C=CCO[O-]    1.442
Cc1nccc(C[O])n1   Cc1nccc(C[O-])n1   2.399
C=Cc1ccc([S])cn1  C=Cc1ccc([S-])cn1  2.645
COC([NH])(CS)OC   COC([NH-])(CS)OC   1.881
COC(N)(C[S])OC    COC(N)(C[S-])OC    2.387
CN(C)C[C](O)C#N   CN(C)C[C-](O)C#N   1.117
CN(C)CC([O])C#N   CN(C)CC([O-])C#N   2.703